## Calculated reaction energies (isolated molecules, 298.15 K, from a machine-learned potential, ±3 kJ/mol)

reaction: type, ΔH (kJ/mol), Gibbs energy of reaction (kJ/mol)
CC(C)CC(=O)N(C)CB(O)O + O = CC(C)CC(=O)O + CNCB(O)O: hydrolysis of the C(=O)-N bond, 29, 20
OC=Cc1cccc(Cc2ccccc2)c1 + O[N+](=O)[O-] = O=[N+]([O-])c1ccc(Cc2cccc(C=CO)c2)cc1 + O: nitration of the aromatic ring with nitric acid, -127, -120
NC1CCN(C(F)(F)F)C(=O)C1 + ClCl = NC1CC(=O)N(C(F)(F)F)CC1Cl + Cl: chlorination of a saturated carbon, -125, -122
C#CC1C=CC2=CC=CC21 + Cl = C#CC1CC(Cl)C2=CC=CC21: addition of hydrogen chloride to the C=C bond, -56, -11
C[Si](C)(C)c1c[nH]nn1 + O[N+](=O)[O-] = C[Si](C)(C)c1nn[nH]c1[N+](=O)[O-] + O: nitration of the aromatic ring with nitric acid, -107, -99